A distorted molecule: calculated positions (Å) and forces (kJ/mol/Å, ±0.9); atoms in the order of the SMILES, hydrogens last

C1CC([C@H]2COO2)C1

Energy above the relaxed shape: 21.4 kJ/mol

atom,x (Å),y (Å),z (Å),Fx (kJ/mol/Å),Fy (kJ/mol/Å),Fz (kJ/mol/Å)
C1,-0.445,-1.299,-1.718,43.5,127.7,256.8
C2,-1.036,-0.697,-0.368,77.0,19.0,-91.7
C3,0.061,0.404,-0.450,-37.7,-18.9,-9.1
C4,0.706,0.893,0.808,-118.4,-84.1,47.7
C5,-0.213,1.211,1.996,106.2,198.7,6.2
O6,0.543,0.302,2.795,-34.2,-21.5,59.4
O7,1.209,-0.212,1.602,71.9,-46.6,-43.2
C8,0.853,-0.506,-1.405,-23.6,-45.4,45.7
H9,-0.397,-2.350,-1.728,7.6,-112.0,-38.6
H10,-0.942,-0.865,-2.529,-71.9,28.3,-129.7
H11,-2.060,-0.370,-0.371,-39.1,7.2,0.7
H12,-0.843,-1.341,0.467,4.4,-38.8,36.1
H13,-0.335,1.265,-0.974,-7.1,28.5,-26.8
H14,1.477,1.612,0.631,53.4,50.8,-9.6
H15,-0.086,2.252,2.417,-47.6,-102.9,-46.5
H16,-1.249,0.938,1.867,-27.6,-16.7,4.5
H17,1.563,-1.104,-0.832,-0.6,-5.4,-9.3
H18,1.343,-0.047,-2.233,43.7,32.3,-52.6